# Bonds broken and formed (computed, isolated molecules, 298.15 K, bond dissociation enthalpies in kJ/mol, ±3 kJ/mol)

COC(c1ccccc1)c1ccccc1 + Cl -> COC(Cl)c1ccccc1 + c1ccccc1: ΔH 25.2 kJ/mol
  broken: C-C in COC(c1ccccc1)c1ccccc1 365.0, Cl-H in Cl 431.1
  formed: C-Cl in COC(Cl)c1ccccc1 299.9, C-H in c1ccccc1 471.0